**Conformers, calculated (gas phase, atoms numbered as in the SMILES, hydrogens last, ±0.4 kJ/mol)**

C[S@@](=O)/N=C/C=C\Cl

conformer  shape                                 relative energy (kJ/mol)
1          C1-S2-N4-C5 -122°; N4-C5-C6-C7 -179°  0.0
2          C1-S2-N4-C5 -122°; N4-C5-C6-C7 -2°    15.4
3          C1-S2-N4-C5 126°; N4-C5-C6-C7 178°    23.0

C[S@@](=O)/N=C\C=C/Cl

conformer  shape                                 relative energy (kJ/mol)
1          C1-S2-N4-C5 -131°; N4-C5-C6-C7 -180°  0.0
2          C1-S2-N4-C5 105°; N4-C5-C6-C7 -171°   20.2

C#Cc1nc(F)c(C(=O)O)c(F)n1

conformer  shape                                 relative energy (kJ/mol)
1          C5-C7-C8-O9 142°; C7-C8-O10-H15 179°  0.0
2          C5-C7-C8-O9 -1°; C7-C8-O10-H15 1°     15.1

[O-][N+]#CCc1ccccc1

conformer  shape              relative energy (kJ/mol)
1          C3-C4-C5-C6 -158°  0.0
2          C3-C4-C5-C6 89°    1.3